A relaxed molecule: computed positions (Å); atoms in no particular order

atom,x (Å),y (Å),z (Å)
C1,-0.819,1.827,-1.301
C2,1.828,-2.495,-0.969
H3,2.524,-3.014,-0.318
H4,0.654,-0.109,2.139
H5,0.637,1.349,0.201
H6,2.309,-2.231,-1.911
O7,1.498,-1.080,0.901
C8,-0.126,0.838,-0.391
H9,-1.584,1.323,-1.891
O10,-1.587,2.290,1.997
O11,-2.311,-0.084,2.589
H12,-0.261,-0.875,-1.674
H13,-0.099,2.289,-1.976
H14,-3.131,0.394,2.736
O15,-1.097,0.249,0.498
P16,-1.235,0.879,1.950
H17,0.993,-3.155,-1.207
C18,0.509,-0.309,-1.143
H19,1.188,0.075,-1.908
O20,0.109,0.509,2.660
H21,-1.290,2.603,-0.701
C22,1.295,-1.271,-0.282

Bonds of each atom but hydrogen, with their lengths:
C1: C8 1.512, H9 1.090, H13 1.090, H21 1.088
C2: H3 1.085, H6 1.090, H17 1.091, C22 1.501
O7: C22 1.215
C8: C1 1.512, H5 1.093, O15 1.442, C18 1.511
O10: P16 1.455
O11: H14 0.960, P16 1.579
O15: C8 1.442, P16 1.589
P16: O10 1.455, O11 1.579, O15 1.589, O20 1.564
C18: C8 1.511, H12 1.093, H19 1.093, C22 1.511
O20: H4 0.975, P16 1.564
C22: C2 1.501, O7 1.215, C18 1.511

Double bonds: O7=C22, O10=P16

SMILES: CC(=O)C[C@@H](C)OP(=O)(O)O

Atoms in the order of the SMILES: C2, C22, O7, C18, C8, C1, O15, P16, O10, O20, O11